Tautomeric equilibria, computed (isolated molecules, 298.15 K, from a machine-learned potential, ±0.3 kcal/mol)

tautomer A	tautomer B	ΔH (A to B) (kcal/mol)	ΔG (A to B) (kcal/mol)	B at equilibrium (%)
Sc1nc[nH]n1	Sc1ncn[nH]1	0.2	-0.1	53
Sc1nc[nH]n1	S=c1nc[nH][nH]1	16.8	17.3	<1
Sc1nc[nH]n1	S=c1[nH]cn[nH]1	-3.1	-2.5	99
Sc1nc[nH]n1	Sc1nnc[nH]1	6.1	5.8	<1
Sc1ncc2ccccc2n1	S=c1ncc2ccccc2[nH]1	3.4	3.4	<1
Sc1ncc2ccccc2n1	S=c1nc2ccccc2c[nH]1	12.0	12.1	<1
Sc1nn[nH]n1	Sc1nnn[nH]1	1.7	1.5	7
Sc1nn[nH]n1	S=c1nn[nH][nH]1	22.8	23.1	<1
Sc1nn[nH]n1	S=c1[nH]nn[nH]1	-2.5	-1.6	94
Sc1nnc[nH]1	S=c1nc[nH][nH]1	10.7	11.5	<1
Sc1nnc[nH]1	S=c1[nH]cn[nH]1	-9.2	-8.4	>99
Sc1nnc[nH]1	Sc1ncn[nH]1	-5.9	-5.9	>99
Sc1nnc[nH]1	Sc1nc[nH]n1	-6.1	-5.8	>99
Sc1nnsn1	S=c1nns[nH]1	16.4	16.3	<1